Reaction thermochemistry (computed, isolated molecules, 298.15 K, machine-learned potential, ±0.6 kcal/mol)

reaction,type,heat of reaction (kcal/mol)
CN(C)C=CCOO + Cl -> CN(C)C(Cl)CCOO,addition of hydrogen chloride to the C=C bond,-16.8
CN(C)CC=NCCO + [H][H] -> CN(C)CCNCCO,hydrogenation of the C=N bond,-21.5
FC(F)c1ncns1 + ClCl -> FC(F)c1nc(Cl)ns1 + Cl,chlorination of the aromatic ring,-26.4